**Reaction enthalpies from bond strengths (calculated, gas phase, 298.15 K, bond dissociation enthalpies in kJ/mol, ±2 kJ/mol)**

C=CCCCCCCN + hydrogen bromide (Br) → NBr + C=CCCCCCC; broken N-C in C=CCCCCCCN 356.5, Br-H in hydrogen bromide (Br) 364.7; formed N-Br in NBr 217.8, C-H in C=CCCCCCC 424.4; ΔH 721.2 - 642.2 = 79.0 kJ/mol

CSCCCSC + chlorine (ClCl) → CSCCCSCCl + hydrogen chloride (Cl); broken C-H in CSCCCSC 389.7, Cl-Cl in chlorine (ClCl) 242.0; formed C-Cl in CSCCCSCCl 315.1, H-Cl in hydrogen chloride (Cl) 431.1; ΔH 631.7 - 746.2 = -114.5 kJ/mol